## Computed bond strengths (gas phase, 298.15 K, from a machine-learned potential, ±1.7 kJ/mol)

### C[SiH2]C#N

| bond | radicals formed | bond dissociation enthalpy (kJ/mol) |
| --- | --- | --- |
| C-Si | [CH3] + N#C[SiH2] | 381.3 |
| C-Si | C[SiH2] + [C]#N | 518.1 |
| C-H | [CH2][SiH2]C#N + [H] | 427.7 |
| Si-H | C[SiH]C#N + [H] | 388.0 |

### C[SiH2]C(=O)O

| bond | radicals formed | bond dissociation enthalpy (kJ/mol) |
| --- | --- | --- |
| C-Si | [CH3] + O=C(O)[SiH2] | 376.1 |
| C-Si | C[SiH2] + O=[C]O | 351.4 |
| C-O | C[SiH2][C]=O + [OH] | 429.9 |
| C-H | [CH2][SiH2]C(=O)O + [H] | 425.6 |
| Si-H | C[SiH]C(=O)O + [H] | 383.1 |
| O-H | C[SiH2]C([O])=O + [H] | 387.6 |

### C[SiH2]C(C)(C)C

| bond | radicals formed | bond dissociation enthalpy (kJ/mol) |
| --- | --- | --- |
| C-Si | [CH3] + CC(C)(C)[SiH2] | 378.0 |
| C-Si | C[SiH2] + C[C](C)C | 340.7 |
| C-C | C[SiH2][C](C)C + [CH3] | 348.3 |
| C-H | [CH2][SiH2]C(C)(C)C + [H] | 423.1 |
| Si-H | C[SiH]C(C)(C)C + [H] | 391.3 |
| C-H | [CH2]C(C)(C)[SiH2]C + [H] | 414.1 |

### C[SiH2]C(C)=O

| bond | radicals formed | bond dissociation enthalpy (kJ/mol) |
| --- | --- | --- |
| C-Si | [CH3] + CC(=O)[SiH2] | 368.7 |
| C-Si | C[SiH2] + C[C]=O | 304.6 |
| C-C | C[SiH2][C]=O + [CH3] | 317.9 |
| C-H | [CH2][SiH2]C(C)=O + [H] | 424.9 |
| Si-H | C[SiH]C(C)=O + [H] | 377.0 |
| C-H | [CH2]C(=O)[SiH2]C + [H] | 397.6 |

### C[SiH2]C(C)C

| bond | radicals formed | bond dissociation enthalpy (kJ/mol) |
| --- | --- | --- |
| C-Si | [CH3] + CC(C)[SiH2] | 377.3 |
| C-Si | C[SiH2] + C[CH]C | 348.9 |
| C-C | C[CH][SiH2]C + [CH3] | 354.0 |
| C-H | [CH2][SiH2]C(C)C + [H] | 423.5 |
| Si-H | C[SiH]C(C)C + [H] | 390.9 |
| C-H | C[SiH2][C](C)C + [H] | 392.2 |
| C-H | [CH2]C(C)[SiH2]C + [H] | 413.2 |

### C[SiH2]C(N)=O

| bond | radicals formed | bond dissociation enthalpy (kJ/mol) |
| --- | --- | --- |
| C-Si | [CH3] + NC(=O)[SiH2] | 375.5 |
| C-Si | C[SiH2] + N[C]=O | 328.7 |
| C-N | C[SiH2][C]=O + [NH2] | 385.3 |
| C-H | [CH2][SiH2]C(N)=O + [H] | 425.2 |
| Si-H | C[SiH]C(N)=O + [H] | 382.7 |
| N-H | C[SiH2]C([NH])=O + [H] | 443.2 |